A distorted molecule, calculated positions (Å) and forces (eV/Å, ±0.009). Atoms in the order of the SMILES, hydrogens last

**C=C[C@@H](S/C=C\CCl)[Si](C)(C)C**

Energy above the relaxed shape: 0.633 eV

atom x y z Fx Fy Fz
C1 -0.134 -2.622 1.591 -0.940 2.054 -1.085
C2 -0.720 -1.559 0.958 2.680 0.178 0.299
C3 0.073 -0.310 0.402 -1.884 -2.469 0.073
S4 -0.239 -0.158 -1.398 -0.168 0.547 0.590
C5 0.419 -1.641 -2.005 0.294 0.073 -0.197
C6 0.951 -1.776 -3.224 -0.439 1.259 0.908
C7 1.098 -0.642 -4.171 1.123 -1.432 0.309
Cl8 2.797 -0.602 -4.751 0.134 0.155 -0.038
Si9 -0.382 1.226 1.334 0.402 1.373 -0.384
C10 -2.159 1.623 1.059 -1.861 -1.271 0.445
C11 0.018 0.988 3.142 -0.373 0.552 -0.990
C12 0.656 2.632 0.583 -0.389 -0.911 3.879
H13 -0.765 -3.380 1.989 -0.215 -0.604 0.214
H14 0.929 -2.681 1.737 0.229 -0.021 0.030
H15 -1.765 -1.512 0.813 -1.050 -0.088 -0.076
H16 1.098 -0.508 0.590 1.224 -0.093 -0.059
H17 0.381 -2.485 -1.350 -0.130 -0.376 0.379
H18 1.326 -2.726 -3.464 0.422 -1.030 -0.663
H19 0.880 0.294 -3.737 -0.258 0.966 0.461
H20 0.528 -0.827 -5.030 -0.863 0.057 -1.244
H21 -2.511 2.527 1.561 0.236 0.098 -0.104
H22 -2.816 0.798 1.502 0.828 0.867 -0.446
H23 -2.472 1.660 0.005 0.332 0.149 0.229
H24 -0.573 0.194 3.531 -0.316 -0.870 0.407
H25 -0.247 1.875 3.699 0.152 0.352 0.160
H26 1.064 0.774 3.224 0.577 -0.141 0.358
H27 0.460 2.765 -0.393 -0.850 0.589 -3.414
H28 1.689 2.385 0.681 0.886 -0.001 0.190
H29 0.425 3.530 1.165 0.216 0.041 -0.231